Enthalpies of homolysis of CO[SiH2]CC#N (calculated, isolated molecules, 298.15 K, machine-learned potential, ±0.4 kcal/mol)

| bond | radicals formed | enthalpy of homolysis (kcal/mol) |
| --- | --- | --- |
| C-O | [CH3] (methyl radical) + N#CC[SiH2][O] | 95.6 |
| O-Si | C[O] (methoxy radical) + N#CC[SiH2] | 116.4 |
| C-Si | CO[SiH2] + [CH2]C#N | 85.1 |
| C-C | [CH2][SiH2]OC + [C]#N | 120.5 |
| C-H | [CH2]O[SiH2]CC#N + [H] (hydrogen atom) | 97.7 |
| Si-H | CO[SiH]CC#N + [H] (hydrogen atom) | 94.4 |
| C-H | CO[SiH2][CH]C#N + [H] (hydrogen atom) | 93.7 |